Calculated positions (pm), relaxed positions (pm), forces (nN, ±0.014) and work on the way back, half of force times distance (zJ), distorted molecules. Atoms in the order of the SMILES, hydrogens last

## CS(=O)(=O)[C@H](Br)c1ccccc1

21
positions, relaxed positions, forces, work
C -273.0 -210.0 61.5 -277.1 -210.1 64.2 0.643 -4.120 2.293 2
S -179.6 -88.9 -14.5 -178.1 -90.2 -19.2 6.949 -10.012 -1.891 16
O -247.2 26.2 -25.2 -249.3 33.9 -21.7 -6.352 10.915 0.380 49
O -132.1 -147.6 -135.3 -129.9 -149.0 -140.6 0.862 -0.770 -1.275 5
C -29.8 -73.9 81.2 -31.1 -72.6 85.3 -0.403 0.785 1.770 4
Br -86.3 -31.7 270.7 -82.4 -22.7 265.9 0.694 0.035 -1.100 4
C 58.4 31.9 17.6 63.8 24.4 22.3 5.433 -16.543 -0.387 76
C 179.4 -18.3 -44.8 179.1 -24.7 -38.5 -4.852 -5.505 3.655 30
C 265.5 59.8 -106.0 267.4 62.5 -101.0 1.762 4.893 -0.647 7
C 244.1 198.9 -105.6 240.3 198.7 -103.3 -6.219 0.070 2.208 14
C 117.7 246.5 -42.2 124.8 247.8 -43.2 9.023 1.173 -4.585 35
C 40.1 154.3 20.3 36.4 161.2 19.6 -7.004 14.984 1.349 64
H -311.6 -169.2 152.9 -311.0 -170.3 159.1 -0.282 -0.077 0.948 3
H -357.2 -228.5 -4.1 -361.1 -227.9 -2.6 0.094 -0.244 -0.438 -1
H -212.3 -310.0 82.9 -219.3 -301.3 77.1 -2.016 3.673 -0.981 26
H 15.3 -174.2 90.8 12.5 -171.9 92.1 -0.173 1.070 -0.458 1
H 197.6 -128.3 -33.7 199.3 -130.9 -37.3 -0.203 1.792 -0.572 -1
H 355.0 22.4 -143.9 356.9 24.0 -147.6 2.002 -1.060 -1.207 3
H 307.0 265.9 -158.1 309.1 266.7 -151.6 0.853 0.882 -0.362 0
H 106.4 355.7 -51.1 103.4 353.7 -45.3 -0.999 -1.289 0.817 5
H -51.3 198.0 61.2 -53.6 198.6 66.1 0.184 -0.647 0.486 1

Sum of the work: 344 zJ. Energy above the relaxed shape: 326 zJ

## C=CCO[C@H](C=C)CCl

20
positions, relaxed positions, forces, work
C -67.5 -98.7 256.0 -69.1 -95.0 253.0 -4.075 7.952 -5.531 26
C -76.6 -148.7 132.5 -79.7 -153.9 134.0 1.069 -3.741 0.496 8
C -135.0 -77.6 18.1 -144.7 -89.4 15.7 -5.929 -8.817 0.136 81
O -63.5 -96.1 -93.6 -58.5 -85.0 -97.3 7.110 6.608 -1.823 58
C 47.5 8.0 -74.1 52.5 2.7 -81.4 4.603 -6.783 -5.615 50
C 10.0 147.2 -85.1 8.5 145.8 -80.1 -1.006 3.829 5.804 13
C 38.9 232.2 23.4 32.2 229.1 21.0 0.766 -2.594 -1.976 4
C 129.2 -38.7 -206.0 141.2 -30.1 -200.2 12.656 -5.613 21.267 113
Cl 297.9 55.5 -198.4 296.1 57.0 -190.0 -2.197 -1.135 -0.356 0
H -105.6 15.7 275.3 -107.3 4.9 269.0 1.555 -4.673 -0.998 27
H -33.2 -143.3 336.3 -23.3 -145.0 337.2 2.661 -3.824 5.861 19
H -46.0 -260.3 100.2 -40.4 -253.7 118.6 -0.724 4.191 1.896 29
H -183.6 10.0 38.8 -179.2 11.0 42.0 -0.704 4.598 0.577 2
H -214.7 -144.1 -24.9 -230.5 -147.8 -17.3 -1.426 0.452 2.798 21
H 116.0 -19.3 13.6 106.3 -19.9 11.1 -2.323 0.854 -1.478 13
H -61.4 180.5 -161.5 -46.0 179.1 -167.8 0.951 -0.306 0.156 7
H 106.6 193.4 113.2 86.5 196.0 108.6 -2.703 1.700 -3.391 37
H 4.9 337.7 14.9 -0.5 332.0 18.4 0.819 -1.399 0.756 3
H 166.0 -143.9 -203.8 163.1 -136.3 -201.5 -1.453 1.536 -0.083 8
H 90.8 -7.3 -277.9 93.2 -1.4 -293.3 -9.651 7.163 -18.494 152

Sum of the work: 671 zJ. Energy above the relaxed shape: 643 zJ

## C=C[C@H](SC#N)c1ccco1

18
positions, relaxed positions, forces, work
C -99.0 253.1 34.6 -100.0 253.7 37.4 -1.187 -2.745 2.018 3
C -98.5 117.1 47.9 -92.8 121.5 51.0 1.763 3.510 -0.081 13
C -28.6 32.3 -51.7 -32.3 33.2 -52.5 -1.881 -0.370 -0.016 3
S -167.5 -63.3 -139.4 -165.6 -63.4 -139.6 0.589 -0.690 -0.058 1
C -246.4 65.9 -212.0 -245.6 67.2 -210.3 1.523 -2.146 1.467 0
N -299.7 156.8 -256.9 -300.0 157.5 -259.2 -1.509 2.522 -1.414 3
C 62.7 -69.4 6.5 61.3 -67.1 3.9 -1.423 1.992 -1.846 6
C 94.6 -101.5 133.0 94.7 -102.2 130.8 1.141 -1.695 -2.447 3
C 190.6 -206.5 120.4 192.6 -206.0 119.0 0.355 0.257 2.251 -1
C 209.8 -222.8 -9.7 210.4 -225.7 -13.8 1.451 -2.098 -3.608 11
O 131.5 -141.9 -85.8 131.2 -142.0 -85.8 0.058 0.068 1.674 0
H -59.7 303.9 -50.2 -60.0 303.4 -50.0 0.436 0.250 -0.790 0
H -144.5 312.9 113.8 -146.8 315.1 112.8 0.173 -0.176 -0.600 0
H -136.0 70.9 137.9 -135.7 72.2 137.5 -0.332 -0.189 -0.083 0
H 16.5 92.6 -129.9 17.2 91.7 -129.9 0.366 -0.128 0.040 0
H 59.0 -58.3 218.6 55.9 -58.9 221.2 -1.317 1.437 2.915 5
H 241.6 -258.1 200.0 242.8 -258.1 198.4 -0.058 -0.007 -0.146 0
H 271.3 -289.0 -69.9 272.6 -291.9 -71.0 -0.149 0.207 0.727 -1

Sum of the work: 45 zJ. Energy above the relaxed shape: 45 zJ

## CC/N=C\C=C\N(C)C

23
positions, relaxed positions, forces, work
C -133.2 362.3 -188.1 -133.2 362.3 -188.1 -0.387 -0.041 0.062 0
C -92.1 234.0 -118.4 -92.1 234.0 -118.4 -2.642 2.511 -1.124 0
N 51.8 214.6 -130.5 51.8 214.6 -130.5 -6.799 9.540 -4.855 0
C 70.3 115.0 -71.4 102.7 111.5 -74.4 20.800 -8.402 1.906 349
C 35.5 7.3 1.0 35.5 7.3 1.0 -6.467 -3.140 2.992 0
C 108.7 -94.4 52.3 108.7 -94.4 52.3 0.795 0.191 -0.132 0
N 64.6 -196.5 131.2 64.6 -196.5 131.2 -0.206 0.603 -0.540 0
C -77.7 -210.1 151.9 -77.7 -210.1 151.9 -0.202 -0.002 0.074 0
C 140.7 -319.5 131.7 140.7 -319.5 131.7 0.221 -0.084 0.025 0
H -81.3 447.2 -144.2 -81.3 447.2 -144.2 0.028 0.026 0.036 0
H -240.6 378.8 -179.5 -240.6 378.8 -179.5 -0.019 0.093 -0.055 0
H -106.9 357.9 -293.6 -106.9 357.9 -293.6 0.009 -0.024 -0.006 0
H -145.3 149.1 -162.6 -145.3 149.1 -162.6 -0.052 0.117 -0.077 0
H -121.0 238.2 -12.8 -121.0 238.2 -12.8 -0.048 0.140 -0.068 0
H 210.6 99.6 -84.6 210.6 99.6 -84.6 -4.196 -0.343 0.884 0
H -71.4 11.8 15.1 -71.4 11.8 15.1 -0.848 -1.397 0.983 0
H 215.5 -96.5 33.3 215.5 -96.5 33.3 0.024 0.166 -0.146 0
H -118.6 -116.6 189.6 -118.6 -116.6 189.6 0.014 -0.042 -0.019 0
H -130.2 -236.1 59.2 -130.2 -236.1 59.2 0.051 0.011 0.048 0
H -95.4 -288.0 225.5 -95.4 -288.0 225.5 0.013 -0.023 0.010 0
H 113.8 -385.2 48.3 113.8 -385.2 48.3 -0.030 0.056 0.016 0
H 246.8 -296.4 124.6 246.8 -296.4 124.6 -0.042 -0.005 -0.008 0
H 123.2 -373.1 224.9 123.2 -373.1 224.9 -0.018 0.048 -0.007 0

Sum of the work: 349 zJ. Energy above the relaxed shape: 425 zJ

## CS(=O)(=O)CC(=O)OC(=O)Cc1ccco1

26
positions, relaxed positions, forces, work
C -77.9 -227.8 -318.0 -77.9 -227.8 -318.0 -0.063 -0.047 0.013 0
S -86.3 -61.7 -259.6 -86.3 -61.7 -259.6 0.280 0.062 -0.260 0
O -136.5 -63.9 -125.2 -136.5 -63.9 -125.2 -0.079 0.009 0.199 0
O -150.0 18.7 -359.2 -150.0 18.7 -359.2 -0.088 -0.009 0.040 0
C 84.7 -10.1 -253.5 84.7 -10.1 -253.5 0.053 0.055 -0.537 0
C 168.9 -98.7 -165.0 168.9 -98.7 -165.0 0.482 0.610 -5.613 0
O 249.9 -175.0 -208.4 249.9 -175.0 -208.4 1.024 -0.781 -1.389 0
O 143.0 -101.0 -41.7 140.7 -101.3 -31.0 -2.354 0.800 9.463 53
C 91.3 9.6 36.4 91.3 9.6 36.4 0.426 0.450 -1.872 0
O 110.4 121.4 0.1 110.4 121.4 0.1 -0.031 -0.659 0.544 0
C 16.9 -36.1 158.8 16.9 -36.1 158.8 0.289 -0.570 -0.356 0
C -14.9 74.7 251.5 -14.9 74.7 251.5 0.106 0.075 -0.067 0
C -128.3 144.1 277.7 -128.3 144.1 277.7 -0.022 -0.019 -0.023 0
C -93.4 242.0 376.3 -93.4 242.0 376.3 0.049 -0.022 -0.004 0
C 38.4 224.1 401.7 38.4 224.1 401.7 -0.043 -0.039 -0.041 0
O 88.3 122.1 326.6 88.3 122.1 326.6 0.022 0.006 0.007 0
H -23.1 -288.7 -246.6 -23.1 -288.7 -246.6 0.021 0.005 -0.009 0
H -30.4 -228.9 -415.7 -30.4 -228.9 -415.7 -0.002 0.011 0.011 0
H -181.1 -261.5 -325.4 -181.1 -261.5 -325.4 0.035 0.017 0.001 0
H 80.7 92.5 -217.7 80.7 92.5 -217.7 -0.011 0.014 -0.065 0
H 124.3 -14.5 -354.5 124.3 -14.5 -354.5 -0.082 0.068 -0.025 0
H -74.9 -82.4 122.4 -74.9 -82.4 122.4 0.013 -0.017 -0.034 0
H 75.6 -113.9 207.6 75.6 -113.9 207.6 0.004 -0.040 0.008 0
H -224.2 127.9 231.8 -224.2 127.9 231.8 -0.021 0.004 -0.008 0
H -157.5 315.3 421.5 -157.5 315.3 421.5 -0.020 0.008 0.010 0
H 108.3 272.4 467.3 108.3 272.4 467.3 0.016 0.009 0.010 0

Sum of the work: 53 zJ. Energy above the relaxed shape: 49 zJ